Calculated conformers (gas phase, atoms numbered as in the SMILES, hydrogens last, machine-learned potential, ±0.4 kJ/mol)

C#CCC[C@H](C#C)N=O

| conformer | shape | ΔE (kJ/mol) |
| --- | --- | --- |
| 1 | C2-C3-C4-C5 -62°; C3-C4-C5-C6 -61°; C4-C5-N8-O9 -108° | 0.00 |
| 2 | C2-C3-C4-C5 -62°; C3-C4-C5-C6 -64°; C4-C5-N8-O9 -1° | 1.08 |
| 3 | C2-C3-C4-C5 62°; C3-C4-C5-C6 -177°; C4-C5-N8-O9 -124° | 1.20 |
| 4 | C2-C3-C4-C5 -180°; C3-C4-C5-C6 -62°; C4-C5-N8-O9 -109° | 2.49 |
| 5 | C2-C3-C4-C5 177°; C3-C4-C5-C6 -177°; C4-C5-N8-O9 -116° | 3.56 |

C=C[C@H](S/C=C/CC(=O)O)[S@](C)=O

| conformer | shape | ΔE (kJ/mol) |
| --- | --- | --- |
| 1 | C1-C2-C3-S4 -118°; C2-C3-S4-C5 -71°; C3-S4-C5-C6 -131°; C5-C6-C7-C8 -110°; C6-C7-C8-O9 -129°; hydrogen bond O10-H···O13 1.84 Å | 0.00 |
| 2 | C1-C2-C3-S4 60°; C2-C3-S4-C5 163°; C3-S4-C5-C6 -139°; C5-C6-C7-C8 -132°; C6-C7-C8-O9 -12° | 4.72 |
| 3 | C1-C2-C3-S4 -125°; C2-C3-S4-C5 163°; C3-S4-C5-C6 -140°; C5-C6-C7-C8 -121°; C6-C7-C8-O9 120° | 5.33 |
| 4 | C1-C2-C3-S4 -117°; C2-C3-S4-C5 -49°; C3-S4-C5-C6 132°; C5-C6-C7-C8 -117°; C6-C7-C8-O9 125° | 6.03 |
| 5 | C1-C2-C3-S4 -6°; C2-C3-S4-C5 162°; C3-S4-C5-C6 144°; C5-C6-C7-C8 2°; C6-C7-C8-O9 -19° | 7.81 |

C=C[C@H](S/C=C/CC(=O)O)[S@@](C)=O

| conformer | shape | ΔE (kJ/mol) |
| --- | --- | --- |
| 1 | C1-C2-C3-S4 -1°; C2-C3-S4-C5 157°; C3-S4-C5-C6 -138°; C5-C6-C7-C8 -131°; C6-C7-C8-O9 -12° | 0.00 |
| 2 | C1-C2-C3-S4 -116°; C2-C3-S4-C5 -51°; C3-S4-C5-C6 138°; C5-C6-C7-C8 -125°; C6-C7-C8-O9 -10° | 1.78 |
| 3 | C1-C2-C3-S4 -2°; C2-C3-S4-C5 158°; C3-S4-C5-C6 -137°; C5-C6-C7-C8 118°; C6-C7-C8-O9 -122° | 3.01 |
| 4 | C1-C2-C3-S4 -145°; C2-C3-S4-C5 173°; C3-S4-C5-C6 130°; C5-C6-C7-C8 16°; C6-C7-C8-O9 -132°; hydrogen bond O10-H···O13 1.88 Å | 3.73 |
| 5 | C1-C2-C3-S4 -10°; C2-C3-S4-C5 -65°; C3-S4-C5-C6 -156°; C5-C6-C7-C8 -122°; C6-C7-C8-O9 130° | 4.47 |